# Isomers, calculated (gas phase, 298.15 K)

## C10H13BN4O2S (±3 kJ/mol)

isomer	ΔH relative to the lowest isomer listed (kJ/mol)
Cc1c(CN)cc2ncnc(N)c2c1SB(O)O	0
CSc1cc2nc(C)cc([C@@H](N)B(O)O)c2nn1	163

## C11H16BrN3O4S (±1.3 kJ/mol)

isomer	ΔH relative to the lowest isomer listed (kJ/mol)
CS(=O)(=O)[C@@H]1C[C@@]2(Br)[N@](CO)[C@@]2(OCc2cn[nH]c2)C1	0
CS(=O)(=O)[C@@H]1C[C@]2(Br)[N@@](CO)[C@]2(OCc2cn[nH]c2)C1	6
CS(=O)(=O)[C@@H]1C[C@@]2(Br)[N@@](CO)[C@@]2(OCc2cn[nH]c2)C1	8

## C7H4OS (±1.7 kJ/mol)

isomer	ΔH relative to the lowest isomer listed (kJ/mol)
C#Cc1ccc(C=O)s1	0
C#Cc1cscc1C=O	3

## C10H14F2N2O (±3 kJ/mol)

isomer	ΔH relative to the lowest isomer listed (kJ/mol)
C=CC[C@@]1(C#N)CC[C@H](O)N[C@@H]1C(F)F	0
CC(C)(C)n1ccc(C(F)F)c1/C=N/O	97
CN(C)Cc1cc(C(F)F)ccc1NO	107

## C6H14O2Si (±0.8 kJ/mol)

isomer	ΔH relative to the lowest isomer listed (kJ/mol)
C[Si](C)(C)/C=C/COO	0
C[Si](C)(C)/C=C\COO	3

## C7H15N3O2 (±2 kJ/mol)

isomer	ΔH relative to the lowest isomer listed (kJ/mol)
CCCNC(=O)NCNC(C)=O	0
CC(=O)NCC(=O)N(C)CCN	70
C[C@@H]1CCN[C@H](CO)N1C(N)=O	83
CN(C)N1CCN(C(=O)O)CC1	200